# Conformers of CCCN(C)C(=O)COC, calculated (gas phase, atoms numbered as in the SMILES, hydrogens last, from a machine-learned potential, ±0.4 kJ/mol)

| conformer | shape | ΔE (kJ/mol) |
| --- | --- | --- |
| 1 | C1-C2-C3-N4 178°; C2-C3-N4-C5 70°; C3-N4-C6-O7 178°; N4-C6-C8-O9 59°; C6-C8-O9-C10 67° | 0.0 |
| 2 | C1-C2-C3-N4 179°; C2-C3-N4-C5 -89°; C3-N4-C6-O7 -2°; N4-C6-C8-O9 -51°; C6-C8-O9-C10 -64° | 0.3 |
| 3 | C1-C2-C3-N4 179°; C2-C3-N4-C5 -90°; C3-N4-C6-O7 4°; N4-C6-C8-O9 60°; C6-C8-O9-C10 63° | 0.9 |
| 4 | C1-C2-C3-N4 63°; C2-C3-N4-C5 81°; C3-N4-C6-O7 6°; N4-C6-C8-O9 55°; C6-C8-O9-C10 64° | 1.3 |
| 5 | C1-C2-C3-N4 -179°; C2-C3-N4-C5 76°; C3-N4-C6-O7 168°; N4-C6-C8-O9 -59°; C6-C8-O9-C10 -64° | 1.4 |